Calculated isomers (isolated molecules, 298.15 K)

**C16H16F3NO2 (±1.3 kJ/mol)**

isomer: relative enthalpy (kJ/mol)
- FC(F)(F)[C@@H]1CC[C@@H]2[C@H](/C=C/c3cccnc3)O[C@@]23CO[C@@H]13: 0
- FC(F)(F)[C@@H]1CC[C@@H]2[C@@H](/C=C\c3cccnc3)O[C@@]23CO[C@@H]13: 3
- FC(F)(F)[C@@H]1CC[C@@H]2[C@@H](/C=C/c3cccnc3)O[C@]23CO[C@H]13: 62
- FC(F)(F)[C@@H]1CC[C@@H]2[C@@H](/C=C\c3cccnc3)O[C@@]23CO[C@H]13: 76

**C12H14O2 (±3 kJ/mol)**

- CCOC(=O)c1cccc(C2CC2)c1: 0
- Cc1cccc(C(=O)OCC2CC2)c1: 4

**C4H10O3S (±1.5 kJ/mol)**

- C[C@@H](O)CS(C)(=O)=O: 0
- C[C@@H](CO)S(C)(=O)=O: 10
- CO[C@@](O)(CO)CS: 16

**C12H19N3OS (±1.1 kJ/mol)**

- c1nsc(O[C@@]23CCCC[C@H]2CCNCC3)n1: 0
- c1nsc(O[C@@]23CCCC[C@@H]2CCNCC3)n1: 16